Bonds broken and formed, computed (gas phase, 298.15 K, bond dissociation enthalpies in kcal/mol, from a machine-learned potential, ±0.7 kcal/mol)

O=[N+]([O-])c1ccc(-c2cccc(CCl)c2)cc1 + BrBr (bromine) → ClCc1cccc(Br)c1 + O=[N+]([O-])c1ccc(Br)cc1; broken C-C in O=[N+]([O-])c1ccc(-c2cccc(CCl)c2)cc1 118.9, Br-Br in BrBr (bromine) 46.0; formed C-Br in ClCc1cccc(Br)c1 82.0, C-Br in O=[N+]([O-])c1ccc(Br)cc1 81.8; ΔH 164.9 - 163.8 = 1.1 kcal/mol